Conformers, computed (gas phase, atoms numbered as in the SMILES, hydrogens last, from a machine-learned potential, ±0.1 kcal/mol)

COc1ccc([C@H]2CCC=C[C@H]2Br)cc1

| conformer | shape | relative energy (kcal/mol) |
| --- | --- | --- |
| 1 | C1-O2-C3-C4 0°; C5-C6-C7-C8 -28° | 0.00 |
| 2 | C1-O2-C3-C4 -1°; C5-C6-C7-C8 -86° | 2.42 |
| 3 | C1-O2-C3-C4 1°; C5-C6-C7-C8 93° | 2.47 |

COc1ccc([C@H]2CCC=C[C@@H]2Br)cc1

| conformer | shape | relative energy (kcal/mol) |
| --- | --- | --- |
| 1 | C1-O2-C3-C4 -180°; C5-C6-C7-C8 -58° | 0.00 |
| 2 | C1-O2-C3-C4 0°; C5-C6-C7-C8 -59° | 0.16 |
| 3 | C1-O2-C3-C4 -180°; C5-C6-C7-C8 85° | 0.25 |
| 4 | C1-O2-C3-C4 -179°; C5-C6-C7-C8 -90° | 0.35 |

COc1ccc([C@H]2CCC=C[C@H]2C(C)=O)cc1

| conformer | shape | relative energy (kcal/mol) |
| --- | --- | --- |
| 1 | C1-O2-C3-C4 0°; C5-C6-C7-C8 -34°; C11-C12-C13-C14 -133° | 0.00 |
| 2 | C1-O2-C3-C4 180°; C5-C6-C7-C8 81°; C11-C12-C13-C14 178° | 0.03 |
| 3 | C1-O2-C3-C4 180°; C5-C6-C7-C8 -36°; C11-C12-C13-C14 -132° | 0.19 |
| 4 | C1-O2-C3-C4 -1°; C5-C6-C7-C8 84°; C11-C12-C13-C14 179° | 0.38 |
| 5 | C1-O2-C3-C4 -179°; C5-C6-C7-C8 -93°; C11-C12-C13-C14 180° | 0.40 |

COc1ccc([C@H]2CCC=C[C@@H]2C(C)=O)cc1

| conformer | shape | relative energy (kcal/mol) |
| --- | --- | --- |
| 1 | C1-O2-C3-C4 0°; C5-C6-C7-C8 131°; C11-C12-C13-C14 129° | 0.00 |
| 2 | C1-O2-C3-C4 -1°; C5-C6-C7-C8 -67°; C11-C12-C13-C14 -78° | 0.67 |
| 3 | C1-O2-C3-C4 -179°; C5-C6-C7-C8 -66°; C11-C12-C13-C14 -75° | 0.68 |
| 4 | C1-O2-C3-C4 179°; C5-C6-C7-C8 -94°; C11-C12-C13-C14 69° | 0.98 |

COc1ccc([C@H]2CCC=C[C@H]2C(F)(F)F)cc1

| conformer | shape | relative energy (kcal/mol) |
| --- | --- | --- |
| 1 | C1-O2-C3-C4 -1°; C5-C6-C7-C8 -30°; C11-C12-C13-F14 -47° | 0.00 |
| 2 | C1-O2-C3-C4 -179°; C5-C6-C7-C8 -30°; C11-C12-C13-F14 -46° | 0.12 |
| 3 | C1-O2-C3-C4 0°; C5-C6-C7-C8 103°; C11-C12-C13-F14 55° | 0.19 |
| 4 | C1-O2-C3-C4 0°; C5-C6-C7-C8 -77°; C11-C12-C13-F14 -66° | 0.22 |

COc1ccc([C@H]2CCC=C[C@@H]2C(F)(F)F)cc1

| conformer | shape | relative energy (kcal/mol) |
| --- | --- | --- |
| 1 | C1-O2-C3-C4 0°; C5-C6-C7-C8 -89°; C11-C12-C13-F14 172° | 0.00 |
| 2 | C1-O2-C3-C4 180°; C5-C6-C7-C8 -91°; C11-C12-C13-F14 -68° | 0.01 |
| 3 | C1-O2-C3-C4 -180°; C5-C6-C7-C8 -61°; C11-C12-C13-F14 53° | 0.08 |